Vibrations of COC(=O)COC(=O)OC[SiH3], C5H10O5Si, calculated (gas phase, harmonic)

Vibrational wavenumbers, cm⁻¹: 25, 34, 62, 102, 113, 118, 146, 163, 179, 241, 251, 332, 350, 374, 515, 538, 580, 641, 694, 731, 793, 803, 868, 915, 938, 959, 960, 974, 1017, 1052, 1065, 1185, 1187, 1219, 1250, 1254, 1298, 1306, 1362, 1423, 1473, 1482, 1486, 1498, 1509, 1807, 1827, 2260, 2272, 2278, 3053, 3070, 3094, 3104, 3154, 3155, 3186
Zero-point energy: 96.8 kcal/mol
Entropy at 298.15 K (vibrations below 60 cm^-1 counted as 60): 479.8 J/(mol K)
Rotational constants (GHz): 2.987, 0.349, 0.340